Tautomers, calculated (isolated molecules, 298.15 K, ±1.6 kJ/mol)

tautomer A: tautomer B | ΔH (A to B) (kJ/mol) | ΔG (A to B) (kJ/mol)
O=[N+]([O-])CCCC1CC1: [O-][N+](O)=CCCC1CC1 | 49 | 48
O=[N+]([O-])CCCCF: [O-][N+](O)=CCCCF | 48 | 47